## Bond strengths, computed (gas phase, 298.15 K, ±0.4 kcal/mol)

### Clc1ccsn1

| bond | radicals formed | bond dissociation enthalpy (kcal/mol) |
| --- | --- | --- |
| C-H | Clc1[c]csn1 + [H] | 118.0 |
| C-H | Clc1c[c]sn1 + [H] | 117.1 |
| C-Cl | [Cl] + [c]1ccsn1 | 94.4 |

### Clc1cnc(Cc2c[nH]c3c2COCC3)nn1

| bond | radicals formed | bond dissociation enthalpy (kcal/mol) |
| --- | --- | --- |
| C-H | Clc1cnc(Cc2[c][nH]c3c2COCC3)nn1 + [H] | 120.1 |
| C-H | Clc1[c]nc(Cc2c[nH]c3c2COCC3)nn1 + [H] | 105.7 |
| C-C | [CH2]c1ncc(Cl)nn1 + [c]1c[nH]c2c1COCC2 | 100.5 |
| C-H | Clc1cnc(Cc2c[nH]c3c2CO[CH]C3)nn1 + [H] | 96.8 |
| C-C | Clc1cn[c]nn1 + [CH2]c1c[nH]c2c1COCC2 | 94.0 |
| C-Cl | [Cl] + [c]1cnc(Cc2c[nH]c3c2COCC3)nn1 | 92.4 |
| N-H | Clc1cnc(CC2=C[N]C3=C2COCC3)nn1 + [H] | 90.6 |
| C-H | Clc1cnc(Cc2c[nH]c3c2COC[CH]3)nn1 + [H] | 86.4 |
| C-H | Clc1cnc(Cc2c[nH]c3c2[CH]OCC3)nn1 + [H] | 85.6 |
| C-H | Clc1cnc([CH]c2c[nH]c3c2COCC3)nn1 + [H] | 78.3 |

### Clc1cnc(Cl)[nH]1

| bond | radicals formed | bond dissociation enthalpy (kcal/mol) |
| --- | --- | --- |
| C-H | Clc1[c]nc(Cl)[nH]1 + [H] | 119.4 |
| C-Cl | [Cl] + Clc1nc[c][nH]1 | 100.7 |
| C-Cl | Clc1cn[c][nH]1 + [Cl] | 98.4 |
| N-H | ClC1=CN=C(Cl)[N]1 + [H] | 87.5 |

### Clc1cnn[nH]1

| bond | radicals formed | bond dissociation enthalpy (kcal/mol) |
| --- | --- | --- |
| C-H | Clc1[c]nn[nH]1 + [H] | 121.0 |
| N-H | ClC1=CN=N[N]1 + [H] | 102.4 |
| C-Cl | [Cl] + [c]1cnn[nH]1 | 100.4 |

### Clc1cnncn1

| bond | radicals formed | bond dissociation enthalpy (kcal/mol) |
| --- | --- | --- |
| C-H | Clc1cnn[c]n1 + [H] | 110.9 |
| C-H | Clc1[c]nncn1 + [H] | 110.1 |
| C-Cl | [Cl] + [c]1cnncn1 | 90.2 |